Conformers (calculated, isolated molecules, atoms numbered as in the SMILES, hydrogens last, machine-learned potential, ±0.1 kcal/mol)

C(=C/[C@@H]1CCC[C@@H]2CSC[C@H]21)/c1nsc2c1SCCCCC2:

conformer: shape, ΔE (kcal/mol)
1: C1-C2-C3-C4 -109°; C2-C1-C12-N13 35°; C2 on C3 equatorial; C8 on C7 equatorial; C10 on C11 equatorial, 0.00
2: C1-C2-C3-C4 -136°; C2-C1-C12-N13 4°; C2 on C3 equatorial; C8 on C7 equatorial; C10 on C11 equatorial, 1.11
3: C1-C2-C3-C4 -133°; C2-C1-C12-N13 -122°; C2 on C3 equatorial; C8 on C7 equatorial; C10 on C11 equatorial, 2.70
4: C1-C2-C3-C4 -135°; C2-C1-C12-N13 31°; C2 on C3 equatorial; C8 on C7 equatorial; C10 on C11 equatorial, 3.60
5: C1-C2-C3-C4 89°; C2-C1-C12-N13 -60°; C2 on C3 equatorial; C8 on C7 equatorial; C10 on C11 equatorial, 3.65

C(=C\[C@@H]1CCC[C@@H]2CSC[C@@H]21)/c1nsc2c1SCCCCC2:

1: C1-C2-C3-C4 5°; C2-C1-C12-N13 2°; C2 on C3 equatorial; C8 on C7 equatorial; C10 on C11 axial, 0.00
2: C1-C2-C3-C4 4°; C2-C1-C12-N13 4°; C2 on C3 equatorial; C8 on C7 equatorial; C10 on C11 axial, 0.04
3: C1-C2-C3-C4 -119°; C2-C1-C12-N13 8°; C2 on C3 equatorial; C8 on C7 equatorial; C10 on C11 axial, 0.25
4: C1-C2-C3-C4 4°; C2-C1-C12-N13 7°; C2 on C3 equatorial; C8 on C7 equatorial; C10 on C11 axial, 0.43
5: C1-C2-C3-C4 -122°; C2-C1-C12-N13 4°; C2 on C3 equatorial; C8 on C7 equatorial; C10 on C11 axial, 0.66

O[C@@H]1C[C@H](C2CC2)CO1:

1: H10-O1-C2-C3 172°; C3-C4-C5-C6 90°, 0.00
2: H10-O1-C2-C3 176°; C3-C4-C5-C6 88°, 0.02
3: H10-O1-C2-C3 173°; C3-C4-C5-C6 33°, 0.68
4: H10-O1-C2-C3 57°; C3-C4-C5-C6 -166°, 1.79

C[C@@]1(S(=O)(=O)c2cscn2)CCNCC[C@H]1C(F)F:

1: C1-C2-S3-O4 177°; C2-S3-C6-C7 114°; C15-C16-C17-F18 49°, 0.00
2: C1-C2-S3-O4 -51°; C2-S3-C6-C7 117°; C15-C16-C17-F18 49°, 0.64
3: C1-C2-S3-O4 52°; C2-S3-C6-C7 101°; C15-C16-C17-F18 47°, 1.02
4: C1-C2-S3-O4 43°; C2-S3-C6-C7 106°; C15-C16-C17-F18 -152°, 2.69
5: C1-C2-S3-O4 -173°; C2-S3-C6-C7 119°; C15-C16-C17-F18 57°, 3.41

COCC(=O)C(O)O:

1: C1-O2-C3-C4 173°; O2-C3-C4-O5 149°; C3-C4-C6-O7 -66°; C4-C6-O7-H15 180°; C4-C6-O8-H16 25°; hydrogen bond O8-H···O5 2.10 Å, 0.00
2: C1-O2-C3-C4 168°; O2-C3-C4-O5 143°; C3-C4-C6-O7 69°; C4-C6-O7-H15 -53°; C4-C6-O8-H16 -177°; hydrogen bond O7-H···O2 1.94 Å, 0.47
3: C1-O2-C3-C4 -172°; O2-C3-C4-O5 -151°; C3-C4-C6-O7 -174°; C4-C6-O7-H15 -11°; C4-C6-O8-H16 83°; hydrogen bond O7-H···O5 2.01 Å, 0.73
4: C1-O2-C3-C4 179°; O2-C3-C4-O5 176°; C3-C4-C6-O7 66°; C4-C6-O7-H15 -73°; C4-C6-O8-H16 -21°; hydrogen bond O7-H···O2 2.14 Å; hydrogen bond O8-H···O5 2.09 Å, 0.75
5: C1-O2-C3-C4 75°; O2-C3-C4-O5 1°; C3-C4-C6-O7 -172°; C4-C6-O7-H15 -9°; C4-C6-O8-H16 84°; hydrogen bond O7-H···O5 1.99 Å, 0.94

16
COCC(=O)C(O)O conformer 1, 0.00 kcal/mol
C -1.53 -0.62 1.96
O -1.04 -0.43 0.65
C -0.40 0.82 0.52
C 0.26 0.89 -0.83
O 0.39 1.94 -1.42
C 0.86 -0.39 -1.41
O 1.92 -0.67 -0.52
O 1.28 -0.18 -2.71
H -0.71 -0.61 2.69
H -2.25 0.16 2.23
H -2.01 -1.59 1.99
H -1.10 1.65 0.62
H 0.40 0.93 1.27
H 0.13 -1.20 -1.42
H 2.34 -1.48 -0.83
H 1.46 0.76 -2.80

16
COCC(=O)C(O)O conformer 2, 0.47 kcal/mol
C -2.23 0.60 -0.33
O -1.10 -0.16 0.04
C -0.18 -0.30 -1.03
C 1.14 -0.84 -0.52
O 1.79 -1.62 -1.17
C 1.64 -0.32 0.83
O 0.84 -0.75 1.88
O 1.65 1.08 0.70
H -1.94 1.61 -0.63
H -2.76 0.12 -1.16
H -2.88 0.65 0.53
H -0.56 -0.97 -1.80
H 0.02 0.68 -1.48
H 2.64 -0.71 1.00
H -0.07 -0.52 1.65
H 2.00 1.45 1.51

16
COCC(=O)C(O)O conformer 3, 0.73 kcal/mol
C 0.49 1.61 1.96
O -0.15 0.66 1.14
C 0.76 -0.25 0.60
C 0.05 -1.12 -0.41
O 0.40 -2.26 -0.63
C -1.07 -0.49 -1.24
O -1.69 -1.46 -2.00
O -0.46 0.51 -2.04
H -0.27 2.28 2.35
H 1.01 1.13 2.79
H 1.22 2.19 1.38
H 1.57 0.26 0.07
H 1.20 -0.90 1.37
H -1.79 0.03 -0.61
H -1.14 -2.25 -1.93
H -0.10 0.06 -2.81

16
COCC(=O)C(O)O conformer 4, 0.75 kcal/mol
C -0.46 2.27 -0.87
O -0.41 0.90 -0.52
C 0.50 0.68 0.53
C 0.52 -0.79 0.91
O 1.28 -1.20 1.75
C -0.39 -1.75 0.15
O 0.09 -1.78 -1.18
O -0.32 -3.01 0.70
H 0.51 2.63 -1.21
H -1.18 2.37 -1.68
H -0.79 2.87 -0.02
H 0.22 1.25 1.42
H 1.52 0.97 0.25
H -1.43 -1.42 0.16
H -0.15 -0.94 -1.58
H 0.51 -3.05 1.19

CNc1nc(F)n(/C(=N\OCO)[C@@H](O)c2cc(C(F)(F)F)[nH]n2)n1:

1: C1-N2-C3-N4 -25°; C5-N7-C8-N9 51°; C8-N9-O10-C11 172°; N9-O10-C11-O12 -73°; O10-C11-O12-H31 72°; hydrogen bond O14-H···N24 2.10 Å, 0.00
2: C1-N2-C3-N4 25°; C5-N7-C8-N9 -54°; C8-N9-O10-C11 176°; N9-O10-C11-O12 -75°; O10-C11-O12-H31 72°; hydrogen bond O14-H···N9 2.14 Å, 0.81
3: C1-N2-C3-N4 -24°; C5-N7-C8-N9 39°; C8-N9-O10-C11 129°; N9-O10-C11-O12 -71°; O10-C11-O12-H31 63°; hydrogen bond O12-H···N23 2.11 Å, 1.54
4: C1-N2-C3-N4 168°; C5-N7-C8-N9 -55°; C8-N9-O10-C11 -177°; N9-O10-C11-O12 -175°; O10-C11-O12-H31 67°; hydrogen bond O14-H···N9 2.13 Å, 1.96
5: C1-N2-C3-N4 168°; C5-N7-C8-N9 -50°; C8-N9-O10-C11 179°; N9-O10-C11-O12 -176°; O10-C11-O12-H31 68°; hydrogen bond O14-H···N23 2.13 Å, 2.02